Vibrations, calculated (isolated molecules, harmonic):

COC(=O)/C=N/C(=O)CCC(=O)O, C7H9NO5:

Vibrational wavenumbers, cm⁻¹: 23, 30, 56, 78, 91, 107, 118, 156, 204, 216, 234, 293, 312, 384, 479, 511, 522, 576, 632, 643, 686, 726, 734, 831, 863, 884, 977, 993, 1012, 1065, 1077, 1157, 1179, 1186, 1221, 1226, 1258, 1325, 1348, 1362, 1400, 1433, 1460, 1470, 1482, 1498, 1507, 1708, 1776, 1787, 1807, 3067, 3068, 3077, 3118, 3122, 3128, 3151, 3186, 3769
Zero-point energy: 104.1 kcal/mol
Entropy at 298.15 K (vibrations below 60 cm^-1 counted as 60): 496.2 J/(mol K)
Rotational constants (GHz): 1.832, 0.340, 0.312

COC(=O)/C=N\C(=O)Cc1ccc(C)cc1, C12H13NO3:

Vibrational wavenumbers, cm⁻¹: 15, 22, 31, 58, 63, 94, 120, 134, 156, 178, 228, 267, 281, 340, 346, 369, 377, 415, 458, 492, 553, 592, 618, 652, 716, 744, 758, 773, 801, 832, 855, 872, 925, 951, 958, 966, 986, 1011, 1030, 1042, 1064, 1130, 1178, 1186, 1205, 1207, 1220, 1229, 1245, 1273, 1322, 1329, 1350, 1400, 1417, 1445, 1456, 1480, 1497, 1497, 1502, 1506, 1558, 1624, 1667, 1728, 1770, 1799, 3039, 3055, 3070, 3105, 3118, 3127, 3155, 3155, 3167, 3168, 3184, 3190, 3192
Zero-point energy: 144.5 kcal/mol
Entropy at 298.15 K (vibrations below 60 cm^-1 counted as 60): 536.7 J/(mol K)
Rotational constants (GHz): 0.721, 0.395, 0.300

COC(=O)/C=N/C(=O)Cc1ccc(OC)cc1, C12H13NO4:

Vibrational wavenumbers, cm⁻¹: 17, 20, 29, 60, 71, 94, 102, 118, 158, 168, 204, 225, 233, 266, 312, 333, 366, 404, 423, 430, 498, 520, 543, 583, 645, 675, 716, 730, 750, 803, 826, 843, 858, 886, 895, 948, 954, 982, 996, 1032, 1075, 1081, 1114, 1138, 1183, 1186, 1197, 1214, 1221, 1222, 1258, 1288, 1304, 1338, 1349, 1356, 1365, 1455, 1474, 1480, 1482, 1498, 1506, 1507, 1517, 1554, 1629, 1664, 1708, 1777, 1786, 3023, 3067, 3070, 3092, 3101, 3133, 3150, 3161, 3176, 3176, 3186, 3207, 3221
Zero-point energy: 147.8 kcal/mol
Entropy at 298.15 K (vibrations below 60 cm^-1 counted as 60): 555.8 J/(mol K)
Rotational constants (GHz): 0.578, 0.297, 0.221